Computed conformers of COc1ccc(OC)nn1 (gas phase, atoms numbered as in the SMILES, hydrogens last, from a machine-learned potential, ±0.4 kJ/mol):

conformer: shape | energy above the lowest (kJ/mol)
1: C1-O2-C3-C4 -180°; C5-C6-O7-C8 179° | 0.00
2: C1-O2-C3-C4 1°; C5-C6-O7-C8 179° | 24.17